## Calculated reaction enthalpies from bond strengths (isolated molecules, 298.15 K, bond dissociation enthalpies in kJ/mol, ±2 kJ/mol)

O=C(CCO)NC[N+](=O)[O-] + hydrogen bromide (Br) → O=C(Br)CCO + NC[N+](=O)[O-]: ΔH 57.3 kJ/mol
  broken: C-N in O=C(CCO)NC[N+](=O)[O-] 408.7, Br-H in hydrogen bromide (Br) 364.7
  formed: C-Br in O=C(Br)CCO 291.2, N-H in NC[N+](=O)[O-] 424.9